## Conformers (calculated, isolated molecules, atoms numbered as in the SMILES, hydrogens last, machine-learned potential, ±0.4 kJ/mol)

### C1CNCC[C@@H]2NCC[C@H]2C1

| conformer | shape | ΔE (kJ/mol) |
| --- | --- | --- |
| 1 | differs in other angles | 0.0 |
| 2 | differs in other angles | 3.1 |
| 3 | differs in other angles | 8.0 |
| 4 | differs in other angles | 14.2 |
| 5 | differs in other angles | 19.2 |

### C1CNCC[C@@H]2NCSC[C@@H]2C1

| conformer | shape | ΔE (kJ/mol) |
| --- | --- | --- |
| 1 | C5 on C6 axial; C12 on C11 equatorial | 0.0 |
| 2 | differs in other angles | 9.9 |
| 3 | differs in other angles | 13.8 |
| 4 | differs in other angles | 15.4 |
| 5 | differs in other angles | 20.8 |

### C1CNCCCC(CCN2CNC[C@@H]3CCC[C@@H]4CCC[C@@]432)C1

| conformer | shape | ΔE (kJ/mol) |
| --- | --- | --- |
| 1 | C6-C7-C8-C9 -157°; C7-C8-C9-N10 -173°; C8-C9-N10-C11 94° | 0.0 |
| 2 | C6-C7-C8-C9 -173°; C7-C8-C9-N10 173°; C8-C9-N10-C11 85° | 2.1 |
| 3 | C6-C7-C8-C9 -59°; C7-C8-C9-N10 172°; C8-C9-N10-C11 61° | 6.6 |
| 4 | C6-C7-C8-C9 72°; C7-C8-C9-N10 -175°; C8-C9-N10-C11 94° | 7.1 |
| 5 | C6-C7-C8-C9 -168°; C7-C8-C9-N10 167°; C8-C9-N10-C11 61° | 8.4 |

### C1CNCCCC(CCN2CNC[C@@H]3CCC[C@H]4CCC[C@@]432)C1

| conformer | shape | ΔE (kJ/mol) |
| --- | --- | --- |
| 1 | C6-C7-C8-C9 78°; C7-C8-C9-N10 64°; C8-C9-N10-C11 67° | 0.0 |
| 2 | C6-C7-C8-C9 70°; C7-C8-C9-N10 -178°; C8-C9-N10-C11 70° | 3.0 |
| 3 | C6-C7-C8-C9 160°; C7-C8-C9-N10 173°; C8-C9-N10-C11 -83° | 3.9 |
| 4 | C6-C7-C8-C9 72°; C7-C8-C9-N10 63°; C8-C9-N10-C11 -135° | 8.7 |
| 5 | C6-C7-C8-C9 57°; C7-C8-C9-N10 172°; C8-C9-N10-C11 -84° | 13.3 |

### C1CNCCCC(CCN2CNC[C@@H]3CCC[C@H]4CCC[C@]432)C1

| conformer | shape | ΔE (kJ/mol) |
| --- | --- | --- |
| 1 | C6-C7-C8-C9 170°; C7-C8-C9-N10 -52°; C8-C9-N10-C11 132° | 0.0 |
| 2 | C6-C7-C8-C9 156°; C7-C8-C9-N10 -57°; C8-C9-N10-C11 116°; C9 on N10 equatorial; C15 on C14 axial; C21 on C22 axial; C18 on C22 equatorial; C13 on C14 equatorial; C19 on C18 axial; C21 on C22 equatorial; N10 on C22 axial | 10.6 |
| 3 | C6-C7-C8-C9 70°; C7-C8-C9-N10 58°; C8-C9-N10-C11 51° | 13.9 |
| 4 | C6-C7-C8-C9 -61°; C7-C8-C9-N10 -177°; C8-C9-N10-C11 86° | 15.5 |
| 5 | C6-C7-C8-C9 165°; C7-C8-C9-N10 -61°; C8-C9-N10-C11 103° | 15.9 |

### C1CNCCCN(CC[C@@]23CCC[C@@H]2[C@@H]2CSCC[C@@H]2N3)C1

| conformer | shape | ΔE (kJ/mol) |
| --- | --- | --- |
| 1 | C6-N7-C8-C9 -69°; N7-C8-C9-C10 -79°; C8-C9-C10-C11 -174° | 0.0 |
| 2 | C6-N7-C8-C9 -65°; N7-C8-C9-C10 177°; C8-C9-C10-C11 -66° | 1.1 |
| 3 | C6-N7-C8-C9 -164°; N7-C8-C9-C10 158°; C8-C9-C10-C11 -66° | 1.7 |
| 4 | C6-N7-C8-C9 70°; N7-C8-C9-C10 63°; C8-C9-C10-C11 57°; hydrogen bond N21-H···N7 2.17 Å | 2.7 |
| 5 | C6-N7-C8-C9 64°; N7-C8-C9-C10 65°; C8-C9-C10-C11 56°; hydrogen bond N21-H···N7 2.25 Å | 6.2 |